**Bonds broken and formed, calculated (isolated molecules, 298.15 K, bond dissociation enthalpies in kJ/mol, machine-learned potential, ±1.8 kJ/mol)**

N#CC(O)CO + ammonia (N) -> N#CC(N)O + methanol (CO)
Broken: C-C in N#CC(O)CO 321, N-H in ammonia (N) 449
Formed: C-N in N#CC(N)O 326, C-H in methanol (CO) 402
ΔH = 770 - 728 = 42 kJ/mol